Calculated conformers of CP(C)O[C@@H](Cc1cccc2ccccc12)C(C)(C)CS(N)(=O)=O (isolated molecules, atoms numbered as in the SMILES, hydrogens last, ±0.004 eV)

conformer,shape,relative energy (eV)
1,C1-P2-O4-C5 147°; P2-O4-C5-C6 129°; O4-C5-C6-C7 -58°; C5-C6-C7-C8 104°; O4-C5-C17-C18 58°; hydrogen bond N22-H···O4 1.92 Å,0.000
2,C1-P2-O4-C5 94°; P2-O4-C5-C6 86°; O4-C5-C6-C7 -163°; C5-C6-C7-C8 61°; O4-C5-C17-C18 -62°,0.121
3,C1-P2-O4-C5 -131°; P2-O4-C5-C6 86°; O4-C5-C6-C7 -178°; C5-C6-C7-C8 -112°; O4-C5-C17-C18 170°,0.159
4,C1-P2-O4-C5 110°; P2-O4-C5-C6 80°; O4-C5-C6-C7 -162°; C5-C6-C7-C8 60°; O4-C5-C17-C18 179°,0.159
5,C1-P2-O4-C5 141°; P2-O4-C5-C6 -47°; O4-C5-C6-C7 -60°; C5-C6-C7-C8 107°; O4-C5-C17-C18 165°,0.188